Calculated vibrations of C=C[C@H]([SiH3])N/C=C\c1ccc(C)cc1, C12H17NSi (gas phase, harmonic):

Harmonic vibrations (cm^-1): 13, 23, 33, 60, 93, 106, 129, 152, 181, 212, 254, 288, 307, 334, 356, 414, 449, 463, 513, 549, 587, 617, 648, 650, 670, 709, 726, 743, 786, 829, 843, 856, 863, 933, 936, 950, 952, 962, 964, 971, 991, 1007, 1019, 1035, 1039, 1064, 1109, 1134, 1165, 1191, 1205, 1223, 1247, 1275, 1316, 1319, 1338, 1344, 1417, 1431, 1434, 1451, 1495, 1496, 1504, 1556, 1609, 1662, 1680, 1696, 2246, 2256, 2266, 3018, 3037, 3103, 3126, 3141, 3153, 3165, 3168, 3169, 3182, 3188, 3190, 3242, 3543
Zero-point energy: 669 kJ/mol
Entropy at 298.15 K (vibrations below 60 cm^-1 counted as 60): 524.9 J/(mol K)
Rotational constants (GHz): 1.111, 0.278, 0.255